Computed bond strengths of COc1ccc(CN(C)N=O)cc1 (isolated molecules, 298.15 K, ±2 kJ/mol):

{"bond": "C-O", "radicals_formed": "methyl radical, [CH3] + CN(Cc1ccc([O])cc1)N=O", "bond_dissociation_enthalpy_kj_per_mol": 274}
{"bond": "C-O", "radicals_formed": "methoxy radical, C[O] + CN(Cc1cc[c]cc1)N=O", "bond_dissociation_enthalpy_kj_per_mol": 428}
{"bond": "C-C", "radicals_formed": "COc1cc[c]cc1 + [CH2]N(C)N=O", "bond_dissociation_enthalpy_kj_per_mol": 391}
{"bond": "C-N", "radicals_formed": "[CH2]c1ccc(OC)cc1 + C[N]N=O", "bond_dissociation_enthalpy_kj_per_mol": 240}
{"bond": "C-N", "radicals_formed": "COc1ccc(C[N]N=O)cc1 + methyl radical, [CH3]", "bond_dissociation_enthalpy_kj_per_mol": 293}
{"bond": "N-N", "radicals_formed": "C[N]Cc1ccc(OC)cc1 + [N]=O", "bond_dissociation_enthalpy_kj_per_mol": 198}
{"bond": "C-H", "radicals_formed": "[CH2]Oc1ccc(CN(C)N=O)cc1 + hydrogen atom, [H]", "bond_dissociation_enthalpy_kj_per_mol": 409}
{"bond": "C-H", "radicals_formed": "COc1[c]cc(CN(C)N=O)cc1 + hydrogen atom, [H]", "bond_dissociation_enthalpy_kj_per_mol": 471}
{"bond": "C-H", "radicals_formed": "COc1c[c]c(CN(C)N=O)cc1 + hydrogen atom, [H]", "bond_dissociation_enthalpy_kj_per_mol": 472}
{"bond": "C-H", "radicals_formed": "COc1ccc([CH]N(C)N=O)cc1 + hydrogen atom, [H]", "bond_dissociation_enthalpy_kj_per_mol": 354}
{"bond": "C-H", "radicals_formed": "[CH2]N(Cc1ccc(OC)cc1)N=O + hydrogen atom, [H]", "bond_dissociation_enthalpy_kj_per_mol": 378}